Effects of one substituent (computed, isolated molecules, 298.15 K, from a machine-learned potential, ±0.5 kcal/mol)

**Bond dissociation enthalpy**

| substituent | molecule | product | bond dissociation enthalpy (kcal/mol) |
| --- | --- | --- | --- |
| methyl | Cc1cccc(OCC=O)c1 | Cc1cccc(O[CH]C=O)c1 + [H] | 84.5 |
| tert-butyl | CC(C)(C)c1cccc(OCC=O)c1 | CC(C)(C)c1cccc(O[CH]C=O)c1 + [H] | 84.6 |
| methylthio | CSc1cccc(OCC=O)c1 | CSc1cccc(O[CH]C=O)c1 + [H] | 84.7 |
| vinyl | C=Cc1cccc(OCC=O)c1 | C=Cc1cccc(O[CH]C=O)c1 + [H] | 84.8 |
| phenyl | O=CCOc1cccc(-c2ccccc2)c1 | O=C[CH]Oc1cccc(-c2ccccc2)c1 + [H] | 84.8 |
| hydroxymethyl | O=CCOc1cccc(CO)c1 | O=C[CH]Oc1cccc(CO)c1 + [H] | 84.9 |
| hydroxy | O=CCOc1cccc(O)c1 | O=C[CH]Oc1cccc(O)c1 + [H] | 84.9 |
| mercapto | O=CCOc1cccc(S)c1 | O=C[CH]Oc1cccc(S)c1 + [H] | 85.0 |
| acetamido | CC(=O)Nc1cccc(OCC=O)c1 | CC(=O)Nc1cccc(O[CH]C=O)c1 + [H] | 85.1 |
| fluoro | O=CCOc1cccc(F)c1 | O=C[CH]Oc1cccc(F)c1 + [H] | 85.2 |
| carbamoyl | NC(=O)c1cccc(OCC=O)c1 | NC(=O)c1cccc(O[CH]C=O)c1 + [H] | 85.8 |
| methylsulfonyl | CS(=O)(=O)c1cccc(OCC=O)c1 | CS(=O)(=O)c1cccc(O[CH]C=O)c1 + [H] | 86.1 |

**Proton affinity**

| substituent | molecule | product | proton affinity (kcal/mol) |
| --- | --- | --- | --- |
| cyano | N#CCC(=O)CS | N#CCC(=[OH+])CS | 184.9 |
| nitro | O=C(CS)C[N+](=O)[O-] | O=[N+]([O-])CC(=[OH+])CS | 190.4 |
| chloro | O=C(CS)CCl | [OH+]=C(CS)CCl | 192.7 |
| H | CC(=O)CS | CC(=[OH+])CS | 194.9 |
| methylsulfonyl | CS(=O)(=O)CC(=O)CS | CS(=O)(=O)CC(=[OH+])CS | 196.8 |
| mercapto | O=C(CS)CS | [OH+]=C(CS)CS | 197.9 |
| amino | NCC(=O)CS | NCC(=[OH+])CS | 198.4 |
| formyl | O=CCC(=O)CS | O=CCC(=[OH+])CS | 201.3 |
| carboxy | O=C(O)CC(=O)CS | O=C(O)CC(=[OH+])CS | 202.9 |
| methylthio | CSCC(=O)CS | CSCC(=[OH+])CS | 203.2 |
| tert-butyl | CC(C)(C)CC(=O)CS | CC(C)(C)CC(=[OH+])CS | 203.5 |
| acetyl | CC(=O)CC(=O)CS | CC(=O)CC(=[OH+])CS | 206.5 |